Reaction energies, computed (isolated molecules, 298.15 K, machine-learned potential, ±0.03 eV)

reaction	type	ΔH (eV)	ΔG (eV)
NCN1CCC(Cc2ccccc2)CC1=O + methane (C) -> CC1CCN(CN)C(=O)C1 + toluene (Cc1ccccc1)	exchange of groups with methane	0.129	-0.013
NCN1CCC(Cc2ccccc2)CC1=O + chlorine (ClCl) -> NCN1CCC(Cc2ccccc2Cl)CC1=O + hydrogen chloride (Cl)	chlorination of the aromatic ring	-1.320	-1.277
NCN1CCC(Cc2ccccc2)CC1=O + nitric acid (O[N+](=O)[O-]) -> NCN1CCC(Cc2ccc([N+](=O)[O-])cc2)CC1=O + water (O)	nitration of the aromatic ring with nitric acid	-1.341	-1.268
NCN1CCC(Cc2ccccc2)CC1=O + chlorine (ClCl) -> NCN1CCC(Cc2cccc(Cl)c2)CC1=O + hydrogen chloride (Cl)	chlorination of the aromatic ring	-1.297	-1.260
NCN1CCC(N)CC1=O + chlorine (ClCl) -> NCN1CCC(N)(Cl)CC1=O + hydrogen chloride (Cl)	chlorination of a saturated carbon	-1.579	-1.535
NCN1CCC(N)CC1=O + chlorine (ClCl) -> NCN1CC(Cl)C(N)CC1=O + hydrogen chloride (Cl)	chlorination of a saturated carbon	-1.337	-1.311
NCN1CCC(O)CC1=O -> NCN1CCC(=O)CC1=O + hydrogen ([H][H])	loss of hydrogen from the alcohol	0.716	0.319
NCN1CCC(O)CC1=O + chlorine (ClCl) -> NCN1CCC(O)C(Cl)C1=O + hydrogen chloride (Cl)	chlorination of a saturated carbon	-1.171	-1.132
NCN1CCC(O)CC1=O -> NCN1CC=CCC1=O + water (O)	loss of water	0.437	-0.079
NCN1CCC(O)CC1=O -> NCN1CCC=CC1=O + water (O)	loss of water	0.393	-0.095
NCN1CCC(S)CC1=O + chlorine (ClCl) -> NCN1CCC(S)(Cl)CC1=O + hydrogen chloride (Cl)	chlorination of a saturated carbon	-1.286	-1.239
NCN1CCC(S)CC1=O + chlorine (ClCl) -> NCN1CC(Cl)C(S)CC1=O + hydrogen chloride (Cl)	chlorination of a saturated carbon	-1.294	-1.251
NCN1CCC([N+](=O)[O-])CC1=O + chlorine (ClCl) -> NCN1CCC([N+](=O)[O-])C(Cl)C1=O + hydrogen chloride (Cl)	chlorination of a saturated carbon	-1.108	-1.065
NCN1CCC([N+](=O)[O-])CC1=O + chlorine (ClCl) -> NCN1CC(Cl)C([N+](=O)[O-])CC1=O + hydrogen chloride (Cl)	chlorination of a saturated carbon	-1.221	-1.175
NCN1CCC([N+](=O)[O-])CC1=O + 3 hydrogen ([H][H]) -> NCN1CCC(N)CC1=O + 2 water (O)	reduction of the nitro group with hydrogen	-4.551	-4.403
NCN1CCC(c2ccccc2)CC1=O + chlorine (ClCl) -> NCN1C(=O)CC(c2ccccc2)CC1Cl + hydrogen chloride (Cl)	chlorination of a saturated carbon	-1.479	-1.432
NCN1CCC(c2ccccc2)CC1=O + nitric acid (O[N+](=O)[O-]) -> NCN1CCC(c2cccc([N+](=O)[O-])c2)CC1=O + water (O)	nitration of the aromatic ring with nitric acid	-1.314	-1.242
NCN1CCC(c2ccccc2)CC1=O + chlorine (ClCl) -> NCN1CCC(c2ccc(Cl)cc2)CC1=O + hydrogen chloride (Cl)	chlorination of the aromatic ring	-1.268	-1.239
NCN1CCC(c2ccccc2)CC1=O + chlorine (ClCl) -> NCN1CCC(Cl)(c2ccccc2)CC1=O + hydrogen chloride (Cl)	chlorination of a saturated carbon	-1.327	-1.271
NCN1CCCCC1=O + chlorine (ClCl) -> NCN1CCC(Cl)CC1=O + hydrogen chloride (Cl)	chlorination of a saturated carbon	-1.351	-1.318
NCN1CCCCC1=O + chlorine (ClCl) -> NCN1CCCC(Cl)C1=O + hydrogen chloride (Cl)	chlorination of a saturated carbon	-1.194	-1.166
NN1CCC(Br)CC1=O + ammonia (N) -> NC1CCN(N)C(=O)C1 + hydrogen bromide (Br)	exchange of bromine for amino	0.177	0.206
NN1CCC(Br)CC1=O -> NN1CCC=CC1=O + hydrogen bromide (Br)	loss of hydrogen bromide	0.662	0.210
NN1CCC(Br)CC1=O -> NN1CC=CCC1=O + hydrogen bromide (Br)	loss of hydrogen bromide	0.706	0.211
NN1CCC(Br)CC1=O + chlorine (ClCl) -> NN1CCC(Br)C(Cl)C1=O + hydrogen chloride (Cl)	chlorination of a saturated carbon	-1.158	-1.123
NN1CCC(C(F)(F)F)CC1=O + chlorine (ClCl) -> NN1CC(Cl)C(C(F)(F)F)CC1=O + hydrogen chloride (Cl)	chlorination of a saturated carbon	-1.164	-1.117
NN1CCC(C(F)(F)F)CC1=O + chlorine (ClCl) -> NN1CCC(C(F)(F)F)C(Cl)C1=O + hydrogen chloride (Cl)	chlorination of a saturated carbon	-1.046	-0.998
NN1CCC(C(F)(F)F)CC1=O + methane (C) -> CC1CCN(N)C(=O)C1 + fluoroform (FC(F)F)	exchange of groups with methane	0.350	0.278
NN1CCC(C2CC2)CC1=O + chlorine (ClCl) -> NN1C(=O)CC(C2CC2)CC1Cl + hydrogen chloride (Cl)	chlorination of a saturated carbon	-1.454	-1.419
NN1CCC(C2CC2)CC1=O + chlorine (ClCl) -> NN1CCC(Cl)(C2CC2)CC1=O + hydrogen chloride (Cl)	chlorination of a saturated carbon	-1.389	-1.345
NN1CCC(C2CC2)CC1=O + hydrogen ([H][H]) -> CC(C)C1CCN(N)C(=O)C1	opening of the three-membered ring with hydrogen	-1.565	-1.218
NN1CCC(C2CC2)CC1=O + hydrogen ([H][H]) -> CCCC1CCN(N)C(=O)C1	opening of the three-membered ring with hydrogen	-1.538	-1.206
NN1CCC(C=O)CC1=O + water (O) -> NN1CCC(C(O)O)CC1=O	hydration of the carbonyl group	-0.355	0.151
NN1CCC(C=O)CC1=O + chlorine (ClCl) -> NN1CC(Cl)C(C=O)CC1=O + hydrogen chloride (Cl)	chlorination of a saturated carbon	-1.254	-1.217
NN1CCC(C=O)CC1=O + methylamine (CN) -> CN=CC1CCN(N)C(=O)C1 + water (O)	imine formation with methylamine	-0.253	-0.180
NN1CCC(C=O)CC1=O + hydrogen ([H][H]) -> NN1CCC(CO)CC1=O	hydrogenation of the C=O bond	-0.787	-0.411
NN1CCC(F)CC1=O + chlorine (ClCl) -> NN1CCC(F)C(Cl)C1=O + hydrogen chloride (Cl)	chlorination of a saturated carbon	-1.115	-1.082
NN1CCC(F)CC1=O + chlorine (ClCl) -> NN1C(=O)CC(F)CC1Cl + hydrogen chloride (Cl)	chlorination of a saturated carbon	-1.377	-1.343